Vibrations of CS[C@@](O)(c1ncn[nH]1)C(F)F, C5H7F2N3OS (calculated, gas phase, harmonic)

Harmonic vibrations (cm^-1): 43, 64, 81, 98, 143, 159, 183, 244, 279, 316, 323, 394, 408, 474, 541, 585, 598, 662, 693, 740, 766, 902, 920, 978, 981, 987, 1030, 1101, 1124, 1132, 1139, 1187, 1220, 1297, 1312, 1356, 1377, 1400, 1405, 1455, 1472, 1493, 1520, 1585, 3054, 3128, 3146, 3166, 3281, 3662, 3679
Zero-point energy: 355 kJ/mol
Entropy at 298.15 K (vibrations below 60 cm^-1 counted as 60): 454.8 J/(mol K)
Rotational constants (GHz): 1.004, 0.814, 0.631